## Conformers, computed (isolated molecules, atoms numbered as in the SMILES, hydrogens last, ±0.4 kJ/mol)

### CN[C@H](C(=O)O)[P@](C)[C@@H](Cl)Cc1cnncc1Cl

conformer	shape	energy above the lowest (kJ/mol)
1	C1-N2-C3-C4 -68°; N2-C3-C4-O5 -25°; C3-C4-O6-H24 178°; N2-C3-P7-C8 56°; C3-P7-C9-Cl10 159°	0.00
2	C1-N2-C3-C4 -74°; N2-C3-C4-O5 -19°; C3-C4-O6-H24 179°; N2-C3-P7-C8 -63°; C3-P7-C9-Cl10 52°	1.01
3	C1-N2-C3-C4 -69°; N2-C3-C4-O5 -26°; C3-C4-O6-H24 177°; N2-C3-P7-C8 57°; C3-P7-C9-Cl10 171°	3.40
4	C1-N2-C3-C4 -151°; N2-C3-C4-O5 -4°; C3-C4-O6-H24 -179°; N2-C3-P7-C8 -169°; C3-P7-C9-Cl10 172°	5.46

### CN[C@H](C(=O)OC)[C@@](F)(c1ccnc(NC(C)=O)c1)c1nnn[nH]1

conformer	shape	energy above the lowest (kJ/mol)
1	C1-N2-C3-C4 -61°; N2-C3-C4-O5 131°; C3-C4-O6-C7 -179°; N2-C3-C8-F9 52°; C3-C8-C10-C11 -111°; hydrogen bond N24-H···N2 2.16 Å	0.00
2	C1-N2-C3-C4 -87°; N2-C3-C4-O5 -34°; C3-C4-O6-C7 176°; N2-C3-C8-F9 165°; C3-C8-C10-C11 -167°; hydrogen bond N2-H···O5 2.27 Å	9.69
3	C1-N2-C3-C4 -63°; N2-C3-C4-O5 127°; C3-C4-O6-C7 -173°; N2-C3-C8-F9 -78°; C3-C8-C10-C11 -97°	9.95
4	C1-N2-C3-C4 44°; N2-C3-C4-O5 -113°; C3-C4-O6-C7 -178°; N2-C3-C8-F9 59°; C3-C8-C10-C11 -124°; hydrogen bond N24-H···N2 2.12 Å	10.84
5	C1-N2-C3-C4 -70°; N2-C3-C4-O5 -50°; C3-C4-O6-C7 179°; N2-C3-C8-F9 161°; C3-C8-C10-C11 -106°; hydrogen bond N24-H···O5 1.93 Å	16.10

### CN[C@H](C(=O)OC)[Si](C)(C)c1nc(OC)c(C(C)=O)[nH]1

conformer	shape	energy above the lowest (kJ/mol)
1	C1-N2-C3-C4 -70°; N2-C3-C4-O5 -23°; C3-C4-O6-C7 175°; N2-C3-Si8-C9 -174°; C3-Si8-C11-N12 -150°; hydrogen bond N20-H···N2 2.18 Å	0.00
2	C1-N2-C3-C4 -70°; N2-C3-C4-O5 -28°; C3-C4-O6-C7 175°; N2-C3-Si8-C9 57°; C3-Si8-C11-N12 178°	4.92
3	C1-N2-C3-C4 -68°; N2-C3-C4-O5 162°; C3-C4-O6-C7 -177°; N2-C3-Si8-C9 -54°; C3-Si8-C11-N12 161°; hydrogen bond N20-H···O5 1.97 Å	9.98
4	C1-N2-C3-C4 -69°; N2-C3-C4-O5 -26°; C3-C4-O6-C7 171°; N2-C3-Si8-C9 -77°; C3-Si8-C11-N12 -84°	11.08
5	C1-N2-C3-C4 -63°; N2-C3-C4-O5 -24°; C3-C4-O6-C7 177°; N2-C3-Si8-C9 -54°; C3-Si8-C11-N12 -51°	12.93

### CN[C@H](C(=O)c1ccccc1C)c1ccccc1C(=O)OC

conformer	shape	energy above the lowest (kJ/mol)
1	C1-N2-C3-C4 -154°; N2-C3-C4-O5 -4°; C3-C4-C6-C7 -59°; N2-C3-C13-C14 41°; C17-C18-C19-O20 -147°	0.00
2	C1-N2-C3-C4 -170°; N2-C3-C4-O5 -141°; C3-C4-C6-C7 34°; N2-C3-C13-C14 -105°; C17-C18-C19-O20 152°; hydrogen bond N2-H···O20 2.09 Å	4.36
3	C1-N2-C3-C4 -70°; N2-C3-C4-O5 -17°; C3-C4-C6-C7 -53°; N2-C3-C13-C14 44°; C17-C18-C19-O20 -144°	6.69
4	C1-N2-C3-C4 -70°; N2-C3-C4-O5 -9°; C3-C4-C6-C7 -23°; N2-C3-C13-C14 -99°; C17-C18-C19-O20 -50°	10.66
5	C1-N2-C3-C4 -166°; N2-C3-C4-O5 -146°; C3-C4-C6-C7 26°; N2-C3-C13-C14 -105°; C17-C18-C19-O20 -17°	14.32